**Effects of one substituent, calculated (gas phase, 298.15 K, machine-learned potential, ±2 kJ/mol)**

Bond dissociation enthalpy

substituent,molecule,product,bond dissociation enthalpy (kJ/mol)
4-fluorophenyl,COC(=O)CC(OC(C)=O)c1ccc(F)cc1,COC(=O)C[CH]c1ccc(F)cc1 + CC([O])=O,325
isopropenyl,C=C(C)C(CC(=O)OC)OC(C)=O,C=C(C)[CH]CC(=O)OC + CC([O])=O,319
vinyl,C=CC(CC(=O)OC)OC(C)=O,C=C[CH]CC(=O)OC + CC([O])=O,314
carboxy,COC(=O)CC(OC(C)=O)C(=O)O,COC(=O)C[CH]C(=O)O + CC([O])=O,338
H,COC(=O)CCOC(C)=O,[CH2]CC(=O)OC + CC([O])=O,372

Proton affinity

substituent,molecule,product,proton affinity (kJ/mol)
ethyl,CCCC(=N)OCOC(F)(F)F,CCCC(=N)[OH+]COC(F)(F)F,750
H,CC(=N)OCOC(F)(F)F,CC(=N)[OH+]COC(F)(F)F,737
fluoro,N=C(CF)OCOC(F)(F)F,N=C(CF)[OH+]COC(F)(F)F,741
trifluoromethyl,N=C(CC(F)(F)F)OCOC(F)(F)F,N=C(CC(F)(F)F)[OH+]COC(F)(F)F,726
chloro,N=C(CCl)OCOC(F)(F)F,N=C(CCl)[OH+]COC(F)(F)F,713

substituent,molecule,product,proton affinity (kJ/mol)
cyano,CC(=O)c1cncc(C#N)c1,CC(=O)c1c[nH+]cc(C#N)c1,868
methylthio,CSc1cncc(C(C)=O)c1,CSc1c[nH+]cc(C(C)=O)c1,928
methyl,CC(=O)c1cncc(C)c1,CC(=O)c1c[nH+]cc(C)c1,931
cyclopropyl,CC(=O)c1cncc(C2CC2)c1,CC(=O)c1c[nH+]cc(C2CC2)c1,938
H,CC(=O)c1cccnc1,CC(=O)c1ccc[nH+]c1,918